# Calculated conformers of FC(F)(F)c1ccc([P@@H]CBr)cc1 (isolated molecules, atoms numbered as in the SMILES, hydrogens last, from a machine-learned potential, ±0.004 eV)

conformer: shape | relative energy (eV)
1: F1-C2-C5-C6 27°; C7-C8-P9-C10 -94°; C8-P9-C10-Br11 53° | 0.000
2: F1-C2-C5-C6 -39°; C7-C8-P9-C10 100°; C8-P9-C10-Br11 169° | 0.047